**Calculated conformers (isolated molecules, atoms numbered as in the SMILES, hydrogens last, from a machine-learned potential, ±0.1 kcal/mol)**

**NC[C@]1(Cl)CCSC1**

conformer,shape,relative energy (kcal/mol)
1,H9-N1-C2-C3 -176°; N1-C2-C3-Cl4 -66°,0.00
2,H9-N1-C2-C3 -169°; N1-C2-C3-Cl4 -63°,0.07
3,H9-N1-C2-C3 58°; N1-C2-C3-Cl4 -62°,0.10
4,H9-N1-C2-C3 60°; N1-C2-C3-Cl4 59°,0.19
5,H9-N1-C2-C3 52°; N1-C2-C3-Cl4 -61°,0.37

18
NC[C@]1(Cl)CCSC1 conformer 1, 0.00 kcal/mol
N 2.494 -0.210 -0.406
C 1.171 -0.143 -1.009
C 0.085 -0.229 0.049
Cl 0.174 -1.880 0.796
C -1.313 -0.049 -0.523
C -2.273 0.049 0.651
S -1.400 1.025 1.919
C 0.237 0.813 1.149
H 3.207 -0.081 -1.110
H 2.637 -1.128 -0.003
H 0.977 -0.915 -1.761
H 1.067 0.830 -1.494
H -1.316 0.891 -1.081
H -1.574 -0.860 -1.202
H -2.507 -0.935 1.048
H -3.195 0.559 0.385
H 0.969 0.513 1.892
H 0.560 1.751 0.700

18
NC[C@]1(Cl)CCSC1 conformer 2, 0.07 kcal/mol
N 1.987 -0.851 -1.049
C 1.239 0.186 -0.359
C -0.263 0.019 -0.557
Cl -0.605 0.204 -2.321
C -1.055 1.061 0.222
C -0.979 0.656 1.691
S -0.949 -1.174 1.720
C -0.773 -1.334 -0.085
H 2.954 -0.838 -0.760
H 1.965 -0.693 -2.048
H 1.501 1.206 -0.661
H 1.439 0.088 0.709
H -0.665 2.065 0.056
H -2.089 1.033 -0.121
H -1.837 1.012 2.254
H -0.073 1.030 2.163
H -1.737 -1.550 -0.538
H -0.062 -2.122 -0.317

18
NC[C@]1(Cl)CCSC1 conformer 3, 0.10 kcal/mol
N -2.129 -0.886 1.323
C -0.989 -1.181 0.479
C -0.249 0.011 -0.129
Cl -1.406 0.904 -1.195
C 0.947 -0.408 -0.972
C 1.715 0.854 -1.332
S 1.656 1.908 0.154
C 0.291 0.977 0.920
H -2.811 -0.345 0.807
H -1.853 -0.333 2.123
H -1.318 -1.828 -0.334
H -0.260 -1.743 1.067
H 1.572 -1.056 -0.352
H 0.634 -0.964 -1.854
H 1.245 1.374 -2.163
H 2.753 0.647 -1.577
H -0.473 1.665 1.270
H 0.674 0.403 1.765

18
NC[C@]1(Cl)CCSC1 conformer 4, 0.19 kcal/mol
N 2.035 0.000 -1.557
C 0.828 0.728 -1.224
C 0.145 0.382 0.101
Cl 1.327 0.682 1.438
C -0.329 -1.061 0.203
C -1.190 -1.167 1.452
S -2.163 0.372 1.513
C -1.084 1.250 0.338
H 1.852 -0.992 -1.624
H 2.729 0.128 -0.833
H 0.093 0.558 -2.014
H 1.057 1.794 -1.221
H -0.937 -1.267 -0.681
H 0.506 -1.760 0.228
H -0.574 -1.244 2.345
H -1.871 -2.012 1.410
H -0.813 2.225 0.733
H -1.612 1.382 -0.607

**NC[C@]1(Cl)N[C@H]([N+](=O)[O-])[C@@H]1C#C[C@H]1C[C@H]2NCC[C@@H]2OCO1**

conformer,shape,relative energy (kcal/mol)
1,H23-N1-C2-C3 56°; N1-C2-C3-Cl4 -61°; N5-C6-N7-O8 6°,0.00
2,H23-N1-C2-C3 -58°; N1-C2-C3-Cl4 68°; N5-C6-N7-O8 -4°,0.19
3,H23-N1-C2-C3 63°; N1-C2-C3-Cl4 68°; N5-C6-N7-O8 5°,0.59
4,H23-N1-C2-C3 -163°; N1-C2-C3-Cl4 -60°; N5-C6-N7-O8 -171°,0.88
5,H23-N1-C2-C3 -58°; N1-C2-C3-Cl4 68°; N5-C6-N7-O8 0°,0.89

**NC[C@]1(Cl)N[C@H]([N+](=O)[O-])[C@@H]1C#C[C@H]1C[C@@H]2NCC[C@H]2OCO1**

conformer,shape,relative energy (kcal/mol)
1,H23-N1-C2-C3 57°; N1-C2-C3-Cl4 -63°; N5-C6-N7-O8 5°,0.00
2,H23-N1-C2-C3 67°; N1-C2-C3-Cl4 172°; N5-C6-N7-O8 173°,0.40
3,H23-N1-C2-C3 -75°; N1-C2-C3-Cl4 72°; N5-C6-N7-O8 -8°,0.82
4,H23-N1-C2-C3 -78°; N1-C2-C3-Cl4 65°; N5-C6-N7-O8 -174°,1.07
5,H23-N1-C2-C3 56°; N1-C2-C3-Cl4 -55°; N5-C6-N7-O8 -6°,1.60

**NC[C@]1(F)CC[C@H](CSc2ncccn2)S[C@@H]1Cl**

conformer,shape,relative energy (kcal/mol)
1,H19-N1-C2-C3 176°; N1-C2-C3-F4 63°; C6-C7-C8-S9 170°; C7-C8-S9-C10 -77°; C8-S9-C10-N11 180°; C2 on C3 axial; F4 on C3 equatorial; C8 on C7 equatorial; Cl18 on C17 equatorial,0.00
2,H19-N1-C2-C3 70°; N1-C2-C3-F4 -58°; C6-C7-C8-S9 70°; C7-C8-S9-C10 77°; C8-S9-C10-N11 2°,0.08
3,H19-N1-C2-C3 -53°; N1-C2-C3-F4 60°; C6-C7-C8-S9 170°; C7-C8-S9-C10 -77°; C8-S9-C10-N11 -179°; C2 on C3 axial; F4 on C3 equatorial; C8 on C7 equatorial; Cl18 on C17 equatorial,0.90
4,H19-N1-C2-C3 -69°; N1-C2-C3-F4 62°; C6-C7-C8-S9 -63°; C7-C8-S9-C10 178°; C8-S9-C10-N11 180°; C2 on C3 axial; F4 on C3 equatorial; C8 on C7 equatorial; Cl18 on C17 equatorial,1.56
5,H19-N1-C2-C3 51°; N1-C2-C3-F4 -37°; C6-C7-C8-S9 172°; C7-C8-S9-C10 -77°; C8-S9-C10-N11 -180°; C2 on C3 axial; F4 on C3 equatorial; C8 on C7 equatorial; Cl18 on C17 equatorial,1.84

**NC[C@]1(F)CC[C@@H](CSc2ncccn2)S[C@H]1Cl**

conformer,shape,relative energy (kcal/mol)
1,H19-N1-C2-C3 -76°; N1-C2-C3-F4 -58°; C6-C7-C8-S9 -171°; C7-C8-S9-C10 77°; C8-S9-C10-N11 179°; C2 on C3 axial; F4 on C3 equatorial; C8 on C7 axial; Cl18 on C17 axial,0.00
2,H19-N1-C2-C3 149°; N1-C2-C3-F4 -179°; C6-C7-C8-S9 -67°; C7-C8-S9-C10 98°; C8-S9-C10-N11 -177°; C2 on C3 equatorial; F4 on C3 axial; C8 on C7 equatorial; Cl18 on C17 equatorial,0.93
3,H19-N1-C2-C3 90°; N1-C2-C3-F4 -170°; C6-C7-C8-S9 64°; C7-C8-S9-C10 -171°; C8-S9-C10-N11 0°; C2 on C3 equatorial; F4 on C3 axial; C8 on C7 equatorial; Cl18 on C17 equatorial,2.48
4,H19-N1-C2-C3 176°; N1-C2-C3-F4 62°; C6-C7-C8-S9 -68°; C7-C8-S9-C10 -180°; C8-S9-C10-N11 0°; C2 on C3 equatorial; F4 on C3 axial; C8 on C7 equatorial; Cl18 on C17 equatorial,2.51
5,H19-N1-C2-C3 -67°; N1-C2-C3-F4 61°; C6-C7-C8-S9 59°; C7-C8-S9-C10 -98°; C8-S9-C10-N11 -2°; C2 on C3 equatorial; F4 on C3 axial; C8 on C7 equatorial; Cl18 on C17 equatorial,2.75

**NC[C@]1(N)[C@H](F)CO[C@H]1CNc1ccccc1**

conformer,shape,relative energy (kcal/mol)
1,H18-N1-C2-C3 84°; N1-C2-C3-N4 59°; C2-C3-N4-H22 -43°; O8-C9-C10-N11 -62°; C9-C10-N11-C12 175°,0.00
2,H18-N1-C2-C3 54°; N1-C2-C3-N4 -53°; C2-C3-N4-H22 167°; O8-C9-C10-N11 -166°; C9-C10-N11-C12 177°; hydrogen bond N11-H···N1 1.99 Å,0.00
3,H18-N1-C2-C3 -67°; N1-C2-C3-N4 -158°; C2-C3-N4-H22 175°; O8-C9-C10-N11 175°; C9-C10-N11-C12 170°; hydrogen bond N11-H···N1 2.22 Å,0.04
4,H18-N1-C2-C3 58°; N1-C2-C3-N4 -60°; C2-C3-N4-H22 -71°; O8-C9-C10-N11 -69°; C9-C10-N11-C12 -68°,0.56
5,H18-N1-C2-C3 58°; N1-C2-C3-N4 -59°; C2-C3-N4-H22 168°; O8-C9-C10-N11 -58°; C9-C10-N11-C12 177°,0.93